Bond dissociation enthalpies (computed, gas phase, 298.15 K, machine-learned potential, ±2 kJ/mol):

**CSC1CCC(NC(C)=O)C(Cl)C1**

bond,radicals formed,bond dissociation enthalpy (kJ/mol)
C-S,C[S] + CC(=O)NC1CC[CH]CC1Cl,305.0
C-S,methyl radical ([CH3]) + CC(=O)NC1CCC([S])CC1Cl,309.3
C-Cl,CSC1C[CH]C(NC(C)=O)CC1 + chlorine atom ([Cl]),363.4
C-C,CSC1CCC(N[C]=O)C(Cl)C1 + methyl radical ([CH3]),372.1
C-H,CS[C]1CCC(NC(C)=O)C(Cl)C1 + hydrogen atom ([H]),388.3
C-H,CSC1CC[C](NC(C)=O)C(Cl)C1 + hydrogen atom ([H]),390.8
C-H,[CH2]SC1CCC(NC(C)=O)C(Cl)C1 + hydrogen atom ([H]),391.3
C-N,CSC1CCC([NH])C(Cl)C1 + acetyl radical (C[C]=O),409.1
C-H,CSC1CCC(NC(C)=O)[C](Cl)C1 + hydrogen atom ([H]),410.2
C-H,[CH2]C(=O)NC1CCC(SC)CC1Cl + hydrogen atom ([H]),411.9
C-N,CSC1CC[CH]C(Cl)C1 + CC([NH])=O,412.2
C-H,CSC1[CH]C(Cl)C(NC(C)=O)CC1 + hydrogen atom ([H]),414.3
C-H,CSC1[CH]CC(NC(C)=O)C(Cl)C1 + hydrogen atom ([H]),417.1
C-H,CSC1C[CH]C(NC(C)=O)C(Cl)C1 + hydrogen atom ([H]),418.3
N-H,CSC1CCC([N]C(C)=O)C(Cl)C1 + hydrogen atom ([H]),453.3

**CSC1CCC(O)C(SC)C1**

bond,radicals formed,bond dissociation enthalpy (kJ/mol)
C-S,C[S] + CSC1C[CH]CCC1O,303.3
C-S,CSC1CCC(O)C([S])C1 + methyl radical ([CH3]),308.1
C-S,methyl radical ([CH3]) + CSC1CC([S])CCC1O,308.2
C-S,CSC1C[CH]C(O)CC1 + C[S],314.5
C-H,CS[C]1CCC(O)C(SC)C1 + hydrogen atom ([H]),387.1
C-H,CSC1CC[C](O)C(SC)C1 + hydrogen atom ([H]),388.3
C-H,[CH2]SC1CCC(O)C(SC)C1 + hydrogen atom ([H]),390.5
C-H,[CH2]SC1CC(SC)CCC1O + hydrogen atom ([H]),393.4
C-H,CS[C]1CC(SC)CCC1O + hydrogen atom ([H]),395.8
C-O,CSC1[CH]CCC(SC)C1 + hydroxyl radical ([OH]),404.3
C-H,CSC1[CH]CC(O)C(SC)C1 + hydrogen atom ([H]),411.9
C-H,CSC1[CH]C(SC)C(O)CC1 + hydrogen atom ([H]),416.0
C-H,CSC1C[CH]C(O)C(SC)C1 + hydrogen atom ([H]),419.2
O-H,CSC1CCC([O])C(SC)C1 + hydrogen atom ([H]),449.2

**FC(F)(F)C1CC(Cl)CCC1Br**

bond,radicals formed,bond dissociation enthalpy (kJ/mol)
C-Br,FC(F)(F)C1[CH]CCC(Cl)C1 + bromine atom ([Br]),291.8
C-Cl,FC(F)(F)C1C[CH]CCC1Br + chlorine atom ([Cl]),359.0
C-C,F[C](F)F + ClC1C[CH]C(Br)CC1,393.8
C-H,FC(F)(F)[C]1CC(Cl)CCC1Br + hydrogen atom ([H]),401.9
C-H,FC(F)(F)C1CC(Cl)C[CH]C1Br + hydrogen atom ([H]),407.0
C-H,FC(F)(F)C1C[C](Cl)CCC1Br + hydrogen atom ([H]),407.4
C-H,FC(F)(F)C1CC(Cl)CC[C]1Br + hydrogen atom ([H]),412.4
C-H,FC(F)(F)C1CC(Cl)[CH]CC1Br + hydrogen atom ([H]),414.2
C-H,FC(F)(F)C1[CH]C(Cl)CCC1Br + hydrogen atom ([H]),419.2
C-F,fluorine atom ([F]) + F[C](F)C1CC(Cl)CCC1Br,526.1

**FC(F)(F)C1CCC(Br)C(S)C1**

bond,radicals formed,bond dissociation enthalpy (kJ/mol)
C-Br,FC(F)(F)C1CC[CH]C(S)C1 + bromine atom ([Br]),294.1
C-S,FC(F)(F)C1C[CH]C(Br)CC1 + sulfanyl radical ([SH]),296.5
S-H,FC(F)(F)C1CCC(Br)C([S])C1 + hydrogen atom ([H]),365.9
C-H,FC(F)(F)C1CCC(Br)[C](S)C1 + hydrogen atom ([H]),374.8
C-H,FC(F)(F)C1CC[C](Br)C(S)C1 + hydrogen atom ([H]),402.1
C-H,FC(F)(F)C1C[CH]C(Br)C(S)C1 + hydrogen atom ([H]),410.1
C-H,FC(F)(F)[C]1CCC(Br)C(S)C1 + hydrogen atom ([H]),416.1
C-C,F[C](F)F + SC1C[CH]CCC1Br,417.0
C-H,FC(F)(F)C1[CH]C(S)C(Br)CC1 + hydrogen atom ([H]),420.0
C-H,FC(F)(F)C1[CH]CC(Br)C(S)C1 + hydrogen atom ([H]),420.3
C-F,fluorine atom ([F]) + F[C](F)C1CCC(Br)C(S)C1,534.3

**FC(F)(F)C1CCC(S)C(Cc2ccccc2)C1**

bond,radicals formed,bond dissociation enthalpy (kJ/mol)
C-S,FC(F)(F)C1CC[CH]C(Cc2ccccc2)C1 + sulfanyl radical ([SH]),312.2
C-C,FC(F)(F)C1C[CH]C(S)CC1 + benzyl radical ([CH2]c1ccccc1),321.6
S-H,FC(F)(F)C1CCC([S])C(Cc2ccccc2)C1 + hydrogen atom ([H]),363.0
C-H,FC(F)(F)C1CCC(S)C([CH]c2ccccc2)C1 + hydrogen atom ([H]),375.1
C-H,FC(F)(F)C1CC[C](S)C(Cc2ccccc2)C1 + hydrogen atom ([H]),394.5
C-H,FC(F)(F)C1CCC(S)[C](Cc2ccccc2)C1 + hydrogen atom ([H]),408.8
C-H,FC(F)(F)C1C[CH]C(S)C(Cc2ccccc2)C1 + hydrogen atom ([H]),414.4
C-H,FC(F)(F)[C]1CCC(S)C(Cc2ccccc2)C1 + hydrogen atom ([H]),416.0
C-H,FC(F)(F)C1[CH]C(Cc2ccccc2)C(S)CC1 + hydrogen atom ([H]),419.0
C-H,FC(F)(F)C1[CH]CC(S)C(Cc2ccccc2)C1 + hydrogen atom ([H]),419.8
C-C,F[C](F)F + SC1CC[CH]CC1Cc1ccccc1,420.9
C-C,[CH2]C1CC(C(F)(F)F)CCC1S + phenyl radical ([c]1ccccc1),433.1
C-H,FC(F)(F)C1CCC(S)C(Cc2[c]cccc2)C1 + hydrogen atom ([H]),469.1
C-H,FC(F)(F)C1CCC(S)C(Cc2c[c]ccc2)C1 + hydrogen atom ([H]),471.0
C-H,FC(F)(F)C1CCC(S)C(Cc2cc[c]cc2)C1 + hydrogen atom ([H]),472.5
C-F,fluorine atom ([F]) + F[C](F)C1CCC(S)C(Cc2ccccc2)C1,535.1

**N#CC1CC(C(=O)O)CCC1O**

bond,radicals formed,bond dissociation enthalpy (kJ/mol)
C-C,N#CC1C[CH]CCC1O + O=[C]O,383.2
C-H,N#CC1C[C](C(=O)O)CCC1O + hydrogen atom ([H]),383.8
C-H,N#C[C]1CC(C(=O)O)CCC1O + hydrogen atom ([H]),388.3
C-H,N#CC1CC(C(=O)O)CC[C]1O + hydrogen atom ([H]),402.9
C-O,N#CC1[CH]CCC(C(=O)O)C1 + hydroxyl radical ([OH]),409.0
C-H,N#CC1CC(C(=O)O)[CH]CC1O + hydrogen atom ([H]),417.9
C-H,N#CC1CC(C(=O)O)C[CH]C1O + hydrogen atom ([H]),422.0
C-H,N#CC1[CH]C(C(=O)O)CCC1O + hydrogen atom ([H]),423.0
O-H,N#CC1CC(C(=O)O)CCC1[O] + hydrogen atom ([H]),451.6
C-O,N#CC1CC([C]=O)CCC1O + hydroxyl radical ([OH]),458.6
O-H,N#CC1CC(C([O])=O)CCC1O + hydrogen atom ([H]),459.7
C-C,[C]#N + O=C(O)C1C[CH]C(O)CC1,508.2